Computed electron affinities of radicals (isolated molecules, 298.15 K, from a machine-learned potential, ±0.4 kcal/mol):

{"radical": "Cc1cccnc1C[NH]", "anion": "Cc1cccnc1C[NH-]", "electron_affinity_kcal_per_mol": 24.6}
{"radical": "[NH]C(=S)NO", "anion": "[NH-]C(=S)NO", "electron_affinity_kcal_per_mol": 74.9}
{"radical": "NC(=S)[N]O", "anion": "NC(=S)[N-]O", "electron_affinity_kcal_per_mol": 60.6}
{"radical": "NC(=S)N[O]", "anion": "NC(=S)N[O-]", "electron_affinity_kcal_per_mol": 48.5}
{"radical": "[O]C(=O)C=CC(F)(F)F", "anion": "O=C([O-])C=CC(F)(F)F", "electron_affinity_kcal_per_mol": 92.1}
{"radical": "C=C([O])CC(N)=O", "anion": "C=C([O-])CC(N)=O", "electron_affinity_kcal_per_mol": 57.6}
{"radical": "C=C(O)[CH]C(N)=O", "anion": "C=C(O)[CH-]C(N)=O", "electron_affinity_kcal_per_mol": 42.6}
{"radical": "C=C(O)CC([NH])=O", "anion": "C=C(O)CC([NH-])=O", "electron_affinity_kcal_per_mol": 83.4}